## Conformers of COCC(=O)OC(=O)CC(=O)OC (calculated, gas phase, atoms numbered as in the SMILES, hydrogens last, from a machine-learned potential, ±0.1 kcal/mol)

conformer: shape, relative energy (kcal/mol)
1: C1-O2-C3-C4 -75°; O2-C3-C4-O5 -4°; C3-C4-O6-C7 155°; C4-O6-C7-O8 161°; O6-C7-C9-C10 -44°, 0.00
2: C1-O2-C3-C4 -75°; O2-C3-C4-O5 -6°; C3-C4-O6-C7 -76°; C4-O6-C7-O8 -10°; O6-C7-C9-C10 -77°, 0.74
3: C1-O2-C3-C4 72°; O2-C3-C4-O5 13°; C3-C4-O6-C7 -33°; C4-O6-C7-O8 -22°; O6-C7-C9-C10 -75°, 1.00
4: C1-O2-C3-C4 -74°; O2-C3-C4-O5 150°; C3-C4-O6-C7 -48°; C4-O6-C7-O8 -23°; O6-C7-C9-C10 174°, 1.37
5: C1-O2-C3-C4 -160°; O2-C3-C4-O5 -148°; C3-C4-O6-C7 42°; C4-O6-C7-O8 23°; O6-C7-C9-C10 -71°, 1.92